Bonds broken and formed (calculated, isolated molecules, 298.15 K, bond dissociation enthalpies in kJ/mol, machine-learned potential, ±3 kJ/mol):

CC(C)(C)C1CCCC1C(=O)OO + chloromethane, CCl -> methane, C + CC(C)(C)C1C(Cl)CCC1C(=O)OO; broken H-C in CC(C)(C)C1CCCC1C(=O)OO 403.2, C-Cl in chloromethane, CCl 349.7; formed H-C in methane, C 438.0, C-Cl in CC(C)(C)C1C(Cl)CCC1C(=O)OO 342.9; ΔH 752.9 - 780.9 = -28.0 kJ/mol